## Geometry of ClC1=CCC[C@H]1C1CCC1, C9H13Cl, computed (gas phase, Å, at the energy minimum)

23
ClC1=CCC[C@H]1C1CCC1 C9H13Cl
H -2.52 -0.03 -1.15
H 1.24 3.38 -0.78
H 1.02 -0.77 -1.19
H 2.78 2.19 1.02
C 1.78 1.81 0.81
C -2.20 -1.82 0.22
C 1.23 2.35 -0.49
Cl -0.13 1.55 -2.70
H -2.55 -2.80 -0.12
H -0.98 0.44 0.76
C 1.77 0.28 0.58
H 1.57 -0.28 1.50
H 1.15 2.11 1.64
C 0.67 1.36 -1.19
H -0.64 -1.77 1.87
H 2.75 -0.03 0.21
C 0.71 0.02 -0.50
C -0.64 -0.36 0.08
C -1.80 -0.78 -0.85
C -0.77 -1.73 0.79
H -1.40 -1.27 -1.74
H -2.93 -1.41 0.91
H -0.11 -2.46 0.31

Rotational constants (GHz): 1.531, 0.931, 0.629